## Tautomeric equilibria, calculated (gas phase, 298.15 K, machine-learned potential, ±0.7 kcal/mol)

tautomer A: tautomer B | ΔH (A to B) (kcal/mol) | ΔG (A to B) (kcal/mol) | B at equilibrium (%)
- CC(O)=NCNC(=O)c1cccc([N+](=O)[O-])c1: CC(=O)NCNC(=O)c1cccc([N+](=O)[O-])c1 | -12.5 | -13.8 | >99
- C=C(O)NCNC(=O)c1cccc([N+](=O)[O-])c1: CC(=O)NCNC(=O)c1cccc([N+](=O)[O-])c1 | -26.2 | -26.9 | >99
- CC(O)=NCN=C(O)c1cccc([N+](=O)[O-])c1: CC(=O)NCNC(=O)c1cccc([N+](=O)[O-])c1 | -24.8 | -25.1 | >99
- CC(=O)NCN=C(O)c1cccc([N+](=O)[O-])c1: CC(=O)NCNC(=O)c1cccc([N+](=O)[O-])c1 | -9.4 | -10.4 | >99
- CC(=O)Nc1cccc(C(=O)NC=C(O)O)c1: CC(=O)Nc1cccc(C(=O)NCC(=O)O)c1 | -18.4 | -19.1 | >99
- CC(O)=Nc1cccc(C(O)=NCC(=O)O)c1: CC(=O)Nc1cccc(C(=O)NCC(=O)O)c1 | -22.4 | -23.7 | >99
- C=C(O)Nc1cccc(C(O)=NCC(=O)O)c1: CC(=O)Nc1cccc(C(=O)NCC(=O)O)c1 | -36.9 | -38.3 | >99
- CC(=O)Nc1cccc(C(O)=NCC(=O)O)c1: CC(=O)Nc1cccc(C(=O)NCC(=O)O)c1 | -12.5 | -13.2 | >99
- CC(=O)Nc1cccc(C(O)=NCC(C)C)c1: CC(=O)Nc1cccc(C(=O)NCC(C)C)c1 | -14.3 | -14.4 | >99
- CC(O)=Nc1cccc(C(=O)NCC(C)C)c1: CC(=O)Nc1cccc(C(=O)NCC(C)C)c1 | -10.6 | -11.1 | >99
- C=C(O)Nc1cccc(C(=O)NCC(C)C)c1: CC(=O)Nc1cccc(C(=O)NCC(C)C)c1 | -24.6 | -25.4 | >99
- CC(O)=Nc1cccc(C(O)=NCC(C)C)c1: CC(=O)Nc1cccc(C(=O)NCC(C)C)c1 | -24.2 | -24.8 | >99
- C=C(O)Nc1cccc(C(=O)NCC(F)(F)F)c1: CC(=O)Nc1cccc(C(=O)NCC(F)(F)F)c1 | -24.8 | -25.4 | >99
- CC(O)=Nc1cccc(C(=O)NCC(F)(F)F)c1: CC(=O)Nc1cccc(C(=O)NCC(F)(F)F)c1 | -10.2 | -10.7 | >99
- CC(O)=Nc1cccc(C(O)=NCC(F)(F)F)c1: CC(=O)Nc1cccc(C(=O)NCC(F)(F)F)c1 | -24.4 | -24.9 | >99
- CC(=O)Nc1cccc(C(O)=NCC(F)(F)F)c1: CC(=O)Nc1cccc(C(=O)NCC(F)(F)F)c1 | -13.6 | -13.5 | >99
- CC(=O)Nc1cccc(C(O)=NCC2CC2)c1: CC(=O)Nc1cccc(C(=O)NCC2CC2)c1 | -15.4 | -15.9 | >99
- CC(O)=Nc1cccc(C(=O)NCC2CC2)c1: CC(=O)Nc1cccc(C(=O)NCC2CC2)c1 | -11.2 | -11.8 | >99
- C=C(O)Nc1cccc(C(=O)NCC2CC2)c1: CC(=O)Nc1cccc(C(=O)NCC2CC2)c1 | -25.0 | -25.6 | >99
- C=C(O)Nc1cccc(C(O)=NCC2CC2)c1: CC(=O)Nc1cccc(C(=O)NCC2CC2)c1 | -39.2 | -40.0 | >99
- C=C(O)Nc1cccc(C(=O)NCCN)c1: CC(=O)Nc1cccc(C(=O)NCCN)c1 | -25.1 | -25.8 | >99
- C=C(O)Nc1cccc(C(O)=NCCN)c1: CC(=O)Nc1cccc(C(=O)NCCN)c1 | -34.9 | -36.6 | >99
- CC(O)=Nc1cccc(C(=O)NCCN)c1: CC(=O)Nc1cccc(C(=O)NCCN)c1 | -10.1 | -10.8 | >99
- CC(=O)Nc1cccc(C(O)=NCCN)c1: CC(=O)Nc1cccc(C(=O)NCCN)c1 | -10.5 | -11.6 | >99
- CC(O)=Nc1cccc(C(=O)NCCO)c1: CC(=O)Nc1cccc(C(=O)NCCO)c1 | -10.5 | -10.9 | >99
- C=C(O)Nc1cccc(C(O)=NCCO)c1: CC(=O)Nc1cccc(C(=O)NCCO)c1 | -37.6 | -38.4 | >99
- C=C(O)Nc1cccc(C(=O)NCCO)c1: CC(=O)Nc1cccc(C(=O)NCCO)c1 | -25.4 | -26.1 | >99
- CC(=O)Nc1cccc(C(O)=NCCO)c1: CC(=O)Nc1cccc(C(=O)NCCO)c1 | -12.7 | -12.9 | >99
- C=C(O)Nc1cccc(C(=O)NCF)c1: CC(=O)Nc1cccc(C(=O)NCF)c1 | -24.6 | -25.3 | >99
- CC(O)=Nc1cccc(C(O)=NCF)c1: CC(=O)Nc1cccc(C(=O)NCF)c1 | -21.7 | -22.4 | >99
- CC(O)=Nc1cccc(C(=O)NCF)c1: CC(=O)Nc1cccc(C(=O)NCF)c1 | -10.5 | -11.1 | >99
- C=C(O)Nc1cccc(C(O)=NCF)c1: CC(=O)Nc1cccc(C(=O)NCF)c1 | -36.1 | -36.9 | >99
- CC(O)=Nc1cccc(C(O)=NCO)c1: CC(=O)Nc1cccc(C(=O)NCO)c1 | -23.5 | -24.2 | >99
- CC(O)=Nc1cccc(C(=O)NCO)c1: CC(=O)Nc1cccc(C(=O)NCO)c1 | -10.5 | -11.1 | >99
- C=C(O)Nc1cccc(C(O)=NCO)c1: CC(=O)Nc1cccc(C(=O)NCO)c1 | -38.0 | -38.6 | >99
- C=C(O)Nc1cccc(C(=O)NCO)c1: CC(=O)Nc1cccc(C(=O)NCO)c1 | -24.6 | -25.2 | >99
- CC(=O)Nc1cccc(C(O)=NCS)c1: CC(=O)Nc1cccc(C(=O)NCS)c1 | -14.3 | -14.4 | >99
- C=C(O)Nc1cccc(C(O)=NCS)c1: CC(=O)Nc1cccc(C(=O)NCS)c1 | -37.6 | -38.4 | >99
- C=C(O)Nc1cccc(C(=O)NCS)c1: CC(=O)Nc1cccc(C(=O)NCS)c1 | -27.6 | -27.9 | >99
- CC(O)=Nc1cccc(C(O)=NCS)c1: CC(=O)Nc1cccc(C(=O)NCS)c1 | -23.3 | -24.0 | >99
- C=C(O)Nc1cccc(C(=O)NC=[N+]([O-])O)c1: CC(=O)Nc1cccc(C(=O)NC[N+](=O)[O-])c1 | -37.8 | -38.2 | >99
- CC(=O)Nc1cccc(C(O)=NC[N+](=O)[O-])c1: CC(=O)Nc1cccc(C(=O)NC[N+](=O)[O-])c1 | -13.5 | -14.1 | >99
- C=C(O)Nc1cccc(C(O)=NC=[N+]([O-])O)c1: CC(=O)Nc1cccc(C(=O)NC[N+](=O)[O-])c1 | -42.2 | -43.5 | >99
- CC(=O)Nc1cccc(C(O)=NC=[N+]([O-])O)c1: CC(=O)Nc1cccc(C(=O)NC[N+](=O)[O-])c1 | -16.8 | -17.4 | >99
- CC(=O)OCN=C(O)c1cccc(Br)c1: CC(=O)OCNC(=O)c1cccc(Br)c1 | -11.8 | -12.5 | >99
- C=C(O)OCN=C(O)c1cccc(Br)c1: CC(=O)OCNC(=O)c1cccc(Br)c1 | -39.3 | -40.1 | >99
- C=C(O)OCNC(=O)c1cccc(Br)c1: CC(=O)OCNC(=O)c1cccc(Br)c1 | -26.5 | -27.6 | >99